Calculated positions (Å) and forces (kcal/mol/Å, ±0.2), distorted molecules. Atoms in the order of the SMILES, hydrogens last

## CS[C@H]1N[C@H]1c1ccc(Cl)cc1

Energy above the relaxed shape: 37.8 kcal/mol

22
positions, forces
C -1.761 1.512 -1.578 53.7 22.8 116.2
S -0.009 1.750 -1.934 -6.7 30.7 10.6
C 0.386 0.125 -2.291 47.7 -62.8 32.8
N 1.776 -0.299 -1.993 -42.3 3.6 51.7
C 0.691 -1.022 -1.180 16.3 148.5 -3.0
C 0.470 -0.564 0.281 -35.6 -112.7 -64.1
C -0.509 -1.410 0.989 80.0 114.2 22.8
C -0.708 -1.071 2.287 17.2 18.5 11.5
C 0.129 -0.023 2.891 -61.5 -70.5 25.0
Cl -0.128 0.231 4.567 -3.9 6.2 15.4
C 1.135 0.569 2.273 17.7 40.6 -41.8
C 1.245 0.325 0.879 41.4 39.1 29.5
H -2.165 2.500 -1.389 -0.7 1.3 5.4
H -1.853 0.851 -0.639 1.0 25.5 -30.4
H -2.270 1.106 -2.311 -52.3 -48.1 -87.9
H 0.004 -0.183 -3.214 -14.5 -20.0 -27.6
H 2.177 -0.940 -2.634 1.6 -11.9 -23.6
H 0.405 -1.952 -1.478 -14.3 -57.2 -14.1
H -1.060 -2.094 0.514 -43.0 -59.1 -40.6
H -1.466 -1.623 2.816 1.3 6.9 15.3
H 1.696 1.381 2.738 0.3 -12.2 -0.6
H 2.020 0.846 0.328 -3.5 -3.3 -2.7

## NC(=O)C#CCc1ccco1

Energy above the relaxed shape: 20.1 kcal/mol

18
positions, forces
N -2.376 -3.149 1.685 -0.5 -0.3 -0.1
C -1.217 -2.444 1.726 -0.4 0.4 -0.8
O -0.369 -2.596 2.582 0.8 0.2 0.5
C -1.073 -1.472 0.650 26.5 131.1 -140.0
C -0.892 -0.574 -0.309 -49.9 -220.2 229.1
C -0.659 0.351 -1.248 19.4 75.4 -76.1
C 0.549 1.166 -0.931 4.4 6.7 -3.3
C 1.457 1.145 0.074 -0.4 -0.3 -0.4
C 2.386 2.201 -0.212 -0.6 -0.4 0.0
C 1.964 2.773 -1.363 -0.1 0.3 -0.5
O 0.839 2.154 -1.821 0.7 0.6 -0.1
H -2.529 -3.853 2.383 0.1 0.1 0.0
H -3.037 -3.017 0.945 0.1 0.1 0.0
H -1.531 1.001 -1.341 -0.4 4.3 -4.0
H -0.529 -0.141 -2.214 0.6 2.8 -5.0
H 1.461 0.464 0.906 -0.1 -0.3 0.4
H 3.246 2.489 0.365 0.0 0.0 0.0
H 2.327 3.587 -1.962 -0.2 -0.3 0.2

## COC/C=C/C=C\C=C/NC(C)=O

Energy above the relaxed shape: 50.9 kcal/mol

28
positions, forces
C -4.290 -1.711 2.201 87.9 -67.4 -46.4
O -4.793 -1.982 0.950 -30.5 -2.2 -57.3
C -4.248 -1.214 -0.123 59.3 9.8 33.3
C -2.758 -1.572 -0.444 -65.6 15.6 16.5
C -1.743 -0.721 -0.311 -17.4 -61.1 -21.5
C -0.443 -1.108 -0.627 20.8 -100.3 -27.8
C 0.657 -0.412 -0.604 106.8 79.0 12.1
C 0.761 1.046 -0.212 -36.8 -86.4 -16.1
C 1.850 1.750 -0.108 -14.6 93.1 23.5
N 3.063 1.404 -0.465 106.5 -88.7 -40.1
C 4.243 2.226 -0.387 -43.0 -172.1 -29.2
C 5.487 1.546 -0.775 39.2 84.0 32.2
O 4.159 3.287 -0.014 -6.8 180.6 55.9
H -3.190 -2.038 2.153 -25.6 18.4 15.0
H -4.371 -0.744 2.464 -6.9 80.0 23.4
H -4.755 -2.360 2.855 -25.9 -25.4 33.9
H -4.262 -0.162 0.119 0.6 14.2 12.1
H -4.826 -1.241 -1.001 -24.1 -22.5 -20.0
H -2.669 -2.573 -0.773 14.5 -21.3 -6.8
H -1.892 0.228 -0.037 -18.7 79.5 27.2
H -0.296 -2.203 -0.928 -10.3 35.3 10.7
H 1.722 -0.823 -0.789 -51.2 -1.2 0.4
H -0.136 1.490 0.048 -34.2 21.8 13.2
H 1.804 2.819 0.242 -1.1 -28.0 -8.6
H 3.220 0.380 -0.767 -7.3 59.0 15.3
H 6.323 1.931 -0.120 -24.0 -14.7 -10.0
H 5.451 0.545 -0.790 -2.0 -81.7 -3.9
H 5.726 1.974 -1.704 10.1 2.6 -37.2

## C=C[C@@H]1CC[C@H](C(N)=O)CC1

Energy above the relaxed shape: 157.3 kcal/mol

26
positions, forces
C 2.922 2.082 -1.519 159.5 100.7 6.3
C 2.012 1.299 -1.782 -165.7 -159.8 -10.8
C 1.060 0.751 -0.779 -79.9 1.0 134.0
C 1.128 -0.785 -0.410 20.9 19.9 -66.3
C -0.080 -1.507 0.076 -44.9 73.9 41.6
C -0.901 -0.408 1.030 -59.1 -81.1 -58.4
C -2.230 -1.185 1.717 259.4 82.7 73.1
N -1.806 -1.446 3.033 -675.5 -210.2 -250.2
O -3.100 -1.501 1.061 -132.7 -49.1 -53.1
C -1.463 0.680 0.149 -6.6 -19.0 -31.4
C -0.607 1.050 -0.995 114.9 -145.5 -32.4
H 3.240 2.397 -0.520 -15.5 3.6 -8.1
H 3.634 2.294 -2.327 -2.8 7.4 10.1
H 1.776 0.648 -2.656 21.2 33.4 -9.1
H 1.171 1.127 0.330 10.7 12.7 -47.7
H 1.979 -0.947 0.191 20.3 -2.5 24.0
H 1.423 -1.191 -1.360 4.5 -21.6 -15.8
H -0.789 -1.706 -0.679 -12.6 -13.4 -25.3
H 0.156 -2.386 0.616 5.2 -19.5 12.7
H -0.152 -0.110 1.667 26.6 24.6 48.1
H -1.125 -1.263 3.337 503.7 132.3 230.5
H -2.715 -2.116 3.407 97.6 54.8 -1.8
H -2.419 0.318 -0.377 19.4 19.5 37.4
H -1.461 1.588 0.692 -29.1 19.4 22.7
H -0.661 0.372 -1.878 -22.1 10.5 7.3
H -0.570 1.958 -1.329 -17.0 125.5 -37.4

## CC(C)(C)CC(=O)C(=O)C[SiH3]

Energy above the relaxed shape: 141.4 kcal/mol

27
positions, forces
C -1.784 -0.356 -1.587 25.6 2.9 253.3
C -0.899 0.807 -0.873 -21.5 4.5 -109.0
C -1.254 0.883 0.556 133.5 59.7 8.4
C -1.346 2.157 -1.539 -42.2 0.2 -63.3
C 0.657 0.630 -1.367 -62.4 63.2 0.0
C 1.069 -0.562 -0.670 36.5 98.1 4.4
O 1.170 -1.618 -1.146 4.2 -91.1 -10.5
C 1.723 -0.044 0.680 -78.6 -656.7 -125.3
O 1.944 0.884 1.023 115.6 610.5 185.1
C 2.360 -1.376 1.603 -1.0 2.5 -92.0
Si 1.069 -2.077 2.601 -77.6 0.4 -11.9
H -2.837 -0.324 -1.430 -18.8 13.0 19.3
H -1.703 -0.389 -2.491 38.1 -4.9 -238.2
H -1.430 -1.314 -1.138 -7.8 11.6 -11.4
H -2.233 1.098 0.579 -78.7 22.9 15.8
H -1.017 0.013 1.083 4.6 -32.1 23.0
H -0.521 1.774 0.952 -51.0 -44.8 -6.0
H -1.191 2.199 -2.766 0.3 -6.7 72.5
H -2.500 2.190 -1.486 38.1 4.4 4.4
H -0.954 3.115 -1.125 -0.7 -21.0 -1.6
H 1.135 1.562 -0.986 -1.8 -19.6 -1.0
H 0.693 0.739 -2.471 -3.5 -21.3 16.7
H 3.247 -1.185 2.171 9.8 20.1 5.6
H 2.674 -2.059 0.755 -9.8 5.8 25.8
H 0.516 -0.982 3.532 10.5 -20.3 -6.7
H -0.241 -2.465 1.661 38.8 10.8 26.8
H 1.545 -3.293 3.204 -0.1 -12.2 15.8

## CCCC=C=C[C@H]1CO1

Energy above the relaxed shape: 11.5 kcal/mol

21
positions, forces
C -3.295 -0.230 0.785 1.2 12.9 12.8
C -1.805 -0.027 0.593 -6.5 26.5 8.0
C -1.458 1.382 0.138 -67.0 33.3 28.9
C -0.056 1.689 -0.096 -10.1 71.7 -13.4
C 0.892 0.869 0.074 97.9 -90.3 12.5
C 1.875 -0.063 0.199 -24.3 39.4 20.0
C 2.332 -0.891 -0.927 3.0 1.1 -26.7
C 3.731 -1.443 -1.000 -56.8 14.7 9.5
O 2.606 -2.245 -0.646 0.2 -16.4 4.3
H -3.700 0.434 1.578 6.3 -8.4 -11.7
H -3.851 -0.061 -0.117 -6.0 6.1 -11.9
H -3.489 -1.244 1.068 -3.6 -13.9 7.4
H -1.316 -0.206 1.530 9.2 -4.1 12.9
H -1.389 -0.711 -0.099 6.5 -20.7 -18.3
H -1.914 2.138 0.911 22.3 -27.9 -24.9
H -2.049 1.641 -0.751 3.8 -4.4 -2.4
H 0.229 2.736 -0.394 -10.8 -23.9 5.4
H 2.411 -0.206 1.174 -15.3 4.7 -22.0
H 1.767 -0.749 -1.879 14.2 -0.1 17.7
H 4.369 -1.242 -0.194 21.2 6.6 20.4
H 4.141 -1.636 -1.941 14.6 -6.9 -28.6